## Vibrations (computed, isolated molecules, harmonic)

### CC(=O)[C@H]1C=CCC[C@H]1C(=O)O, C9H12O3

Harmonic vibrations (cm^-1): 28, 63, 111, 135, 137, 154, 212, 240, 313, 335, 388, 417, 470, 517, 563, 577, 623, 662, 695, 737, 746, 800, 883, 891, 943, 974, 992, 995, 1022, 1039, 1076, 1084, 1140, 1175, 1186, 1196, 1236, 1266, 1278, 1308, 1344, 1365, 1377, 1386, 1395, 1414, 1425, 1473, 1483, 1486, 1509, 1699, 1778, 1802, 3005, 3014, 3043, 3052, 3068, 3083, 3116, 3133, 3155, 3164, 3176, 3770
Zero-point energy: 522.3 kJ/mol
Entropy at 298.15 K (vibrations below 60 cm^-1 counted as 60): 444.3 J/(mol K)
Rotational constants (GHz): 1.124, 0.996, 0.634

### CC(=O)[C@H]1C=CCC[C@@H]1C(=O)O, C9H12O3

Harmonic vibrations (cm^-1): 32, 66, 70, 123, 142, 145, 212, 242, 315, 331, 363, 402, 478, 523, 582, 591, 613, 637, 677, 736, 744, 835, 882, 906, 949, 970, 987, 992, 1032, 1047, 1069, 1109, 1129, 1171, 1184, 1206, 1233, 1260, 1276, 1302, 1320, 1370, 1376, 1382, 1394, 1426, 1436, 1474, 1484, 1485, 1504, 1699, 1779, 1804, 3023, 3031, 3034, 3043, 3063, 3072, 3110, 3114, 3154, 3165, 3176, 3771
Zero-point energy: 521.9 kJ/mol
Entropy at 298.15 K (vibrations below 60 cm^-1 counted as 60): 449.6 J/(mol K)
Rotational constants (GHz): 1.029, 1.003, 0.590

### CC(=O)[C@H]1C=CCC[C@H]1C1CC1, C11H16O

Harmonic vibrations (cm^-1): 68, 78, 84, 116, 141, 159, 199, 258, 283, 324, 360, 393, 424, 524, 562, 592, 644, 661, 757, 775, 812, 835, 872, 883, 913, 931, 954, 983, 984, 992, 994, 1035, 1048, 1052, 1077, 1096, 1107, 1144, 1148, 1192, 1194, 1203, 1228, 1244, 1253, 1284, 1320, 1328, 1344, 1376, 1384, 1394, 1432, 1442, 1472, 1477, 1483, 1486, 1495, 1518, 1704, 1771, 2990, 3019, 3021, 3034, 3044, 3066, 3082, 3119, 3136, 3144, 3159, 3161, 3166, 3187, 3224, 3239
Zero-point energy: 646.5 kJ/mol
Entropy at 298.15 K (vibrations below 60 cm^-1 counted as 60): 448.0 J/(mol K)
Rotational constants (GHz): 1.152, 0.938, 0.645